# Bond lengths and angles, computed (gas phase, atoms numbered as in the SMILES, hydrogens last)

## COC(=O)CCc1cccc(C=O)c1

{"bond": "C1-O2", "length_angstrom": 1.432}
{"bond": "O2-C3", "length_angstrom": 1.340}
{"bond": "C3=O4", "length_angstrom": 1.206}
{"bond": "C3-C5", "length_angstrom": 1.507}
{"bond": "C5-C6", "length_angstrom": 1.527}
{"bond": "C6-C7", "length_angstrom": 1.506}
{"bond": "C7:C8", "length_angstrom": 1.399}
{"bond": "C8:C9", "length_angstrom": 1.390}
{"bond": "C9:C10", "length_angstrom": 1.390}
{"bond": "C10:C11", "length_angstrom": 1.392}
{"bond": "C11-C12", "length_angstrom": 1.477}
{"bond": "C12=O13", "length_angstrom": 1.210}
{"bond": "C11:C14", "length_angstrom": 1.395}
{"bond": "C14:C7", "length_angstrom": 1.390}

{"angle": "C1-O2-C3", "value_degrees": 114.6}
{"angle": "O2-C3-O4", "value_degrees": 123.4}
{"angle": "O2-C3-C5", "value_degrees": 111.5}
{"angle": "O4-C3-C5", "value_degrees": 125.1}
{"angle": "C3-C5-C6", "value_degrees": 112.1}
{"angle": "C5-C6-C7", "value_degrees": 112.0}
{"angle": "C6-C7-C8", "value_degrees": 121.1}
{"angle": "C6-C7-C14", "value_degrees": 120.3}
{"angle": "C8-C7-C14", "value_degrees": 118.6}
{"angle": "C7-C8-C9", "value_degrees": 121.0}
{"angle": "C8-C9-C10", "value_degrees": 119.9}
{"angle": "C9-C10-C11", "value_degrees": 119.6}
{"angle": "C10-C11-C12", "value_degrees": 119.4}
{"angle": "C10-C11-C14", "value_degrees": 120.2}

## CN(CO)c1cc(CO)ncc1C[C@@](C)(O)C(F)F

{"bond": "C1-N2", "length_angstrom": 1.458}
{"bond": "N2-C3", "length_angstrom": 1.467}
{"bond": "C3-O4", "length_angstrom": 1.395}
{"bond": "N2-C5", "length_angstrom": 1.413}
{"bond": "C5:C6", "length_angstrom": 1.389}
{"bond": "C6:C7", "length_angstrom": 1.393}
{"bond": "C7-C8", "length_angstrom": 1.510}
{"bond": "C8-O9", "length_angstrom": 1.401}
{"bond": "C7:N10", "length_angstrom": 1.326}
{"bond": "N10:C11", "length_angstrom": 1.338}
{"bond": "C11:C12", "length_angstrom": 1.388}
{"bond": "C12-C13", "length_angstrom": 1.514}
{"bond": "C13-C14", "length_angstrom": 1.539}
{"bond": "C14-C15", "length_angstrom": 1.516}
{"bond": "C14-O16", "length_angstrom": 1.420}
{"bond": "C14-C17", "length_angstrom": 1.526}
{"bond": "C17-F18", "length_angstrom": 1.363}
{"bond": "C17-F19", "length_angstrom": 1.352}
{"bond": "C12:C5", "length_angstrom": 1.416}

{"angle": "C1-N2-C3", "value_degrees": 111.2}
{"angle": "C1-N2-C5", "value_degrees": 117.2}
{"angle": "C3-N2-C5", "value_degrees": 115.8}
{"angle": "N2-C3-O4", "value_degrees": 111.8}
{"angle": "N2-C5-C6", "value_degrees": 121.2}
{"angle": "N2-C5-C12", "value_degrees": 120.6}
{"angle": "C6-C5-C12", "value_degrees": 118.1}
{"angle": "C5-C6-C7", "value_degrees": 119.9}
{"angle": "C6-C7-C8", "value_degrees": 121.1}
{"angle": "C6-C7-N10", "value_degrees": 122.7}
{"angle": "C8-C7-N10", "value_degrees": 116.2}
{"angle": "C7-C8-O9", "value_degrees": 112.1}
{"angle": "C7-N10-C11", "value_degrees": 117.3}
{"angle": "N10-C11-C12", "value_degrees": 125.4}

## C#CCc1cccc(/C=C\CC=C)c1

{"bond": "C1#C2", "length_angstrom": 1.205}
{"bond": "C2-C3", "length_angstrom": 1.460}
{"bond": "C3-C4", "length_angstrom": 1.516}
{"bond": "C4:C5", "length_angstrom": 1.394}
{"bond": "C5:C6", "length_angstrom": 1.389}
{"bond": "C6:C7", "length_angstrom": 1.389}
{"bond": "C7:C8", "length_angstrom": 1.397}
{"bond": "C8-C9", "length_angstrom": 1.472}
{"bond": "C9=C10", "length_angstrom": 1.340}
{"bond": "C10-C11", "length_angstrom": 1.497}
{"bond": "C11-C12", "length_angstrom": 1.505}
{"bond": "C12=C13", "length_angstrom": 1.332}
{"bond": "C8:C14", "length_angstrom": 1.400}
{"bond": "C14:C4", "length_angstrom": 1.390}

{"angle": "C1-C2-C3", "value_degrees": 179.2}
{"angle": "C2-C3-C4", "value_degrees": 114.5}
{"angle": "C3-C4-C5", "value_degrees": 118.7}
{"angle": "C3-C4-C14", "value_degrees": 121.9}
{"angle": "C5-C4-C14", "value_degrees": 119.4}
{"angle": "C4-C5-C6", "value_degrees": 120.2}
{"angle": "C5-C6-C7", "value_degrees": 120.1}
{"angle": "C6-C7-C8", "value_degrees": 120.6}
{"angle": "C7-C8-C9", "value_degrees": 118.9}
{"angle": "C7-C8-C14", "value_degrees": 118.7}
{"angle": "C9-C8-C14", "value_degrees": 122.4}
{"angle": "C8-C9-C10", "value_degrees": 127.6}
{"angle": "C9-C10-C11", "value_degrees": 127.4}
{"angle": "C10-C11-C12", "value_degrees": 114.6}

## C1CC1[C@@H]1N[C@H]1C1CC1

{"bond": "C1-C2", "length_angstrom": 1.504}
{"bond": "C2-C3", "length_angstrom": 1.502}
{"bond": "C3-C4", "length_angstrom": 1.492}
{"bond": "C4-N5", "length_angstrom": 1.474}
{"bond": "N5-C6", "length_angstrom": 1.477}
{"bond": "C6-C7", "length_angstrom": 1.489}
{"bond": "C7-C8", "length_angstrom": 1.503}
{"bond": "C8-C9", "length_angstrom": 1.504}
{"bond": "C3-C1", "length_angstrom": 1.500}
{"bond": "C6-C4", "length_angstrom": 1.477}
{"bond": "C9-C7", "length_angstrom": 1.503}

{"angle": "C2-C1-C3", "value_degrees": 60.0}
{"angle": "C1-C2-C3", "value_degrees": 59.8}
{"angle": "C2-C3-C4", "value_degrees": 119.1}
{"angle": "C2-C3-C1", "value_degrees": 60.1}
{"angle": "C4-C3-C1", "value_degrees": 119.6}
{"angle": "C3-C4-N5", "value_degrees": 116.1}
{"angle": "C3-C4-C6", "value_degrees": 121.5}
{"angle": "N5-C4-C6", "value_degrees": 60.1}
{"angle": "C4-N5-C6", "value_degrees": 60.1}
{"angle": "N5-C6-C7", "value_degrees": 120.5}
{"angle": "N5-C6-C4", "value_degrees": 59.9}
{"angle": "C7-C6-C4", "value_degrees": 123.2}
{"angle": "C6-C7-C8", "value_degrees": 121.7}
{"angle": "C6-C7-C9", "value_degrees": 120.0}

## CC(C)(C)[C@@H]1CCCC[C@H]1C(=O)Oc1cnsc1

{"bond": "C1-C2", "length_angstrom": 1.530}
{"bond": "C2-C3", "length_angstrom": 1.533}
{"bond": "C2-C4", "length_angstrom": 1.534}
{"bond": "C2-C5", "length_angstrom": 1.559}
{"bond": "C5-C6", "length_angstrom": 1.536}
{"bond": "C6-C7", "length_angstrom": 1.524}
{"bond": "C7-C8", "length_angstrom": 1.519}
{"bond": "C8-C9", "length_angstrom": 1.519}
{"bond": "C9-C10", "length_angstrom": 1.538}
{"bond": "C10-C11", "length_angstrom": 1.503}
{"bond": "C11=O12", "length_angstrom": 1.201}
{"bond": "C11-O13", "length_angstrom": 1.362}
{"bond": "O13-C14", "length_angstrom": 1.373}
{"bond": "C14:C15", "length_angstrom": 1.418}
{"bond": "C15:N16", "length_angstrom": 1.315}
{"bond": "N16:S17", "length_angstrom": 1.645}
{"bond": "S17:C18", "length_angstrom": 1.701}
{"bond": "C10-C5", "length_angstrom": 1.545}
{"bond": "C18:C14", "length_angstrom": 1.371}

{"angle": "C1-C2-C3", "value_degrees": 108.6}
{"angle": "C1-C2-C4", "value_degrees": 108.6}
{"angle": "C1-C2-C5", "value_degrees": 111.9}
{"angle": "C3-C2-C4", "value_degrees": 106.5}
{"angle": "C3-C2-C5", "value_degrees": 109.8}
{"angle": "C4-C2-C5", "value_degrees": 111.3}
{"angle": "C2-C5-C6", "value_degrees": 112.5}
{"angle": "C2-C5-C10", "value_degrees": 114.5}
{"angle": "C6-C5-C10", "value_degrees": 107.9}
{"angle": "C5-C6-C7", "value_degrees": 113.2}
{"angle": "C6-C7-C8", "value_degrees": 111.3}
{"angle": "C7-C8-C9", "value_degrees": 109.7}
{"angle": "C8-C9-C10", "value_degrees": 111.1}
{"angle": "C9-C10-C11", "value_degrees": 107.7}